# Bonds broken and formed (computed, gas phase, 298.15 K, bond dissociation enthalpies in kJ/mol, machine-learned potential, ±2 kJ/mol)

COc1ccc(OC(C)=O)cc1 + S → CC(=O)S + COc1ccc(O)cc1: ΔH 26.5 kJ/mol
  broken: C-O in COc1ccc(OC(C)=O)cc1 302.8, S-H in S 380.5
  formed: C-S in CC(=O)S 310.1, O-H in COc1ccc(O)cc1 346.7

CCc1cccnc1C1CC1 + ClCl → Clc1cccnc1C1CC1 + CCCl: ΔH -88.6 kJ/mol
  broken: C-C in CCc1cccnc1C1CC1 425.3, Cl-Cl in ClCl 242.0
  formed: C-Cl in Clc1cccnc1C1CC1 401.7, C-Cl in CCCl 354.2